**Electron affinities of radicals, calculated (isolated molecules, 298.15 K, ±0.5 kcal/mol)**

| radical | anion | electron affinity (kcal/mol) |
| --- | --- | --- |
| C#CC(C=C)OC=CC[NH] | C#CC(C=C)OC=CC[NH-] | 22.4 |
| C1CC2CSOC2C[N]1 | C1CC2CSOC2C[N-]1 | 28.5 |
| CCNS(=O)(=O)[CH]OC | CCNS(=O)(=O)[CH-]OC | 42.4 |
| [O]c1ccccc1Cl | [O-]c1ccccc1Cl | 59.3 |
| [N-]=[N+]=NC(=O)[CH]c1ccncc1 | [N-]=[N+]=NC(=O)[CH-]c1ccncc1 | 68.8 |
| CC[N]S(=O)(=O)COC | CC[N-]S(=O)(=O)COC | 69.3 |
| CC[N]C(=O)c1cccc(C(=O)O)c1 | CC[N-]C(=O)c1cccc(C(=O)O)c1 | 72.0 |
| CCc1cccc(C(=O)[N]CCl)c1 | CCc1cccc(C(=O)[N-]CCl)c1 | 79.6 |
| [C]#CC(C=C)OC=CCN | [C-]#CC(C=C)OC=CCN | 81.4 |
| CCNC(=O)c1cccc(C([O])=O)c1 | CCNC(=O)c1cccc(C(=O)[O-])c1 | 89.3 |
| [O]C(=O)C=Cc1ccc([N+](=O)[O-])cc1 | O=C([O-])C=Cc1ccc([N+](=O)[O-])cc1 | 90.2 |